## Bond strengths (calculated, isolated molecules, 298.15 K, ±0.02 eV)

### COC1CC(c2ccccc2)C(=O)O1

bond,radicals formed,bond dissociation enthalpy (eV)
C-H,COC1C[C](c2ccccc2)C(=O)O1 + hydrogen atom ([H]),3.554
C-O,methyl radical ([CH3]) + [O]C1CC(c2ccccc2)C(=O)O1,3.731
C-O,methoxy radical (C[O]) + O=C1O[CH]CC1c1ccccc1,4.011
C-C,COC1C[CH]C(=O)O1 + phenyl radical ([c]1ccccc1),4.209
C-H,[CH2]OC1CC(c2ccccc2)C(=O)O1 + hydrogen atom ([H]),4.253
C-H,CO[C]1CC(c2ccccc2)C(=O)O1 + hydrogen atom ([H]),4.267
C-H,COC1[CH]C(c2ccccc2)C(=O)O1 + hydrogen atom ([H]),4.374
C-H,COC1CC(c2[c]cccc2)C(=O)O1 + hydrogen atom ([H]),4.867
C-H,COC1CC(c2c[c]ccc2)C(=O)O1 + hydrogen atom ([H]),4.891
C-H,COC1CC(c2cc[c]cc2)C(=O)O1 + hydrogen atom ([H]),4.901

### COC1CC(c2ccccc2)OC1=O

bond,radicals formed,bond dissociation enthalpy (eV)
C-O,methoxy radical (C[O]) + O=C1[CH]CC(c2ccccc2)O1,3.465
C-O,methyl radical ([CH3]) + [O]C1CC(c2ccccc2)OC1=O,3.690
C-H,COC1C[C](c2ccccc2)OC1=O + hydrogen atom ([H]),3.700
C-H,CO[C]1CC(c2ccccc2)OC1=O + hydrogen atom ([H]),3.759
C-H,[CH2]OC1CC(c2ccccc2)OC1=O + hydrogen atom ([H]),4.226
C-H,COC1[CH]C(c2ccccc2)OC1=O + hydrogen atom ([H]),4.369
C-C,COC1C[CH]OC1=O + phenyl radical ([c]1ccccc1),4.427
C-H,COC1CC(c2c[c]ccc2)OC1=O + hydrogen atom ([H]),4.890
C-H,COC1CC(c2[c]cccc2)OC1=O + hydrogen atom ([H]),4.892
C-H,COC1CC(c2cc[c]cc2)OC1=O + hydrogen atom ([H]),4.902

### COC1CCC(=O)O1

bond,radicals formed,bond dissociation enthalpy (eV)
C-O,methyl radical ([CH3]) + [O]C1CCC(=O)O1,3.739
C-O,methoxy radical (C[O]) + O=C1CC[CH]O1,4.002
C-H,COC1C[CH]C(=O)O1 + hydrogen atom ([H]),4.146
C-H,CO[C]1CCC(=O)O1 + hydrogen atom ([H]),4.256
C-H,[CH2]OC1CCC(=O)O1 + hydrogen atom ([H]),4.268
C-H,COC1[CH]CC(=O)O1 + hydrogen atom ([H]),4.380

### CS(=O)(=O)C1CC(C#N)C(=O)O1

bond,radicals formed,bond dissociation enthalpy (eV)
C-S,C[S](=O)=O + N#CC1C[CH]OC1=O,2.975
C-S,methyl radical ([CH3]) + N#CC1CC([S](=O)=O)OC1=O,3.208
C-H,CS(=O)(=O)C1C[C](C#N)C(=O)O1 + hydrogen atom ([H]),3.866
C-H,CS(=O)(=O)[C]1CC(C#N)C(=O)O1 + hydrogen atom ([H]),4.357
C-H,CS(=O)(=O)C1[CH]C(C#N)C(=O)O1 + hydrogen atom ([H]),4.371
C-H,[CH2]S(=O)(=O)C1CC(C#N)C(=O)O1 + hydrogen atom ([H]),4.556
C-C,CS(=O)(=O)C1C[CH]C(=O)O1 + [C]#N,4.753

### CS(=O)(=O)C1CC(C(=O)O)OC1=O

bond,radicals formed,bond dissociation enthalpy (eV)
C-S,C[S](=O)=O + O=C1[CH]CC(C(=O)O)O1,2.813
C-S,methyl radical ([CH3]) + O=C(O)C1CC([S](=O)=O)C(=O)O1,3.265
C-C,CS(=O)(=O)C1C[CH]OC1=O + O=[C]O,3.818
C-H,CS(=O)(=O)C1C[C](C(=O)O)OC1=O + hydrogen atom ([H]),3.903
C-H,CS(=O)(=O)[C]1CC(C(=O)O)OC1=O + hydrogen atom ([H]),4.214
C-H,CS(=O)(=O)C1[CH]C(C(=O)O)OC1=O + hydrogen atom ([H]),4.309
C-H,[CH2]S(=O)(=O)C1CC(C(=O)O)OC1=O + hydrogen atom ([H]),4.543
C-O,CS(=O)(=O)C1CC([C]=O)OC1=O + hydroxyl radical ([OH]),4.734
O-H,CS(=O)(=O)C1CC(C([O])=O)OC1=O + hydrogen atom ([H]),4.847

### CS(=O)(=O)C1CC(C2CC2)C(=O)O1

bond,radicals formed,bond dissociation enthalpy (eV)
C-S,C[S](=O)=O + O=C1O[CH]CC1C1CC1,3.006
C-S,methyl radical ([CH3]) + O=C1OC([S](=O)=O)CC1C1CC1,3.158
C-H,CS(=O)(=O)C1C[C](C2CC2)C(=O)O1 + hydrogen atom ([H]),3.809
C-C,CS(=O)(=O)C1C[CH]C(=O)O1 + [CH]1CC1,4.087
C-H,CS(=O)(=O)C1[CH]C(C2CC2)C(=O)O1 + hydrogen atom ([H]),4.293
C-H,CS(=O)(=O)[C]1CC(C2CC2)C(=O)O1 + hydrogen atom ([H]),4.294
C-H,[CH2]S(=O)(=O)C1CC(C2CC2)C(=O)O1 + hydrogen atom ([H]),4.547
C-H,CS(=O)(=O)C1CC([C]2CC2)C(=O)O1 + hydrogen atom ([H]),4.606
C-H,CS(=O)(=O)C1CC(C2[CH]C2)C(=O)O1 + hydrogen atom ([H]),4.725